Deprotonation enthalpies (calculated, isolated molecules, 298.15 K, from a machine-learned potential, ±2 kJ/mol)

COC(=O)C1CCN([N+](=O)[O-])C1

| ion formed | atom | deprotonation enthalpy (kJ/mol) |
| --- | --- | --- |
| COC(=O)[C-]1CCN([N+](=O)[O-])C1 | C | 1488.0 |

CCCC(C)c1ccc(NC(CCOCCO)C2CCC2)nn1

| ion formed | atom | deprotonation enthalpy (kJ/mol) |
| --- | --- | --- |
| CCCC(C)c1ccc([N-]C(CCOCCO)C2CCC2)nn1 | N | 1472.7 |

COc1ccn[nH]1

| ion formed | atom | deprotonation enthalpy (kJ/mol) |
| --- | --- | --- |
| COc1ccn[n-]1 | N | 1469.5 |

CC(=O)CC=CC(F)F

| ion formed | atom | deprotonation enthalpy (kJ/mol) |
| --- | --- | --- |
| CC(=O)[CH-]C=CC(F)F | C | 1424.7 |
| [CH2-]C(=O)CC=CC(F)F | C | 1497.3 |

CNc1ncsn1

| ion formed | atom | deprotonation enthalpy (kJ/mol) |
| --- | --- | --- |
| C[N-]c1ncsn1 | N | 1505.4 |

C#CC(OC)C(C)c1cc(C(C)CS(C)(=O)=O)c(CCO)nn1

| ion formed | atom | deprotonation enthalpy (kJ/mol) |
| --- | --- | --- |
| C#CC(OC)C(C)c1cc(C(C)CS(C)(=O)=O)c(CC[O-])nn1 | O | 1464.7 |
| C#CC(OC)C(C)c1cc(C(C)[CH-]S(C)(=O)=O)c(CCO)nn1 | C | 1480.1 |
| [C-]#CC(OC)C(C)c1cc(C(C)CS(C)(=O)=O)c(CCO)nn1 | C | 1480.2 |
| C#CC(OC)C(C)c1cc(C(C)CS([CH2-])(=O)=O)c(CCO)nn1 | C | 1488.1 |